Computed bonds broken and formed (isolated molecules, 298.15 K, bond dissociation enthalpies in kcal/mol, machine-learned potential, ±0.4 kcal/mol):

NC(=O)NCl + chloromethane, CCl → CNC(=O)NCl + hydrogen chloride, Cl
Broken: N-H in NC(=O)NCl 111.5, C-Cl in chloromethane, CCl 83.6
Formed: N-C in CNC(=O)NCl 93.9, H-Cl in hydrogen chloride, Cl 103.0
ΔH = 195.1 - 196.9 = -1.8 kcal/mol